Enthalpies of isomers (computed, gas phase, 298.15 K)

C15H22N2 (±1.1 kJ/mol)

isomer: relative enthalpy (kJ/mol)
c1ccc(CC[C@H]2CNC[C@H]3CCC[C@H]23)nc1: 0
c1ccc(CC[C@H]2CNC[C@H]3CCC[C@@H]23)nc1: 3
c1ccc(CC[C@H]2CNC[C@@H]3CCC[C@@H]32)nc1: 7
c1ccc(CC[C@H]2CNC[C@@H]3CCC[C@H]32)nc1: 24

C5H12O3SSi (±1.9 kJ/mol)

CC(=O)CCO[SiH2][S@](C)=O: 0
C=CC[SiH2]OCS(C)(=O)=O: 26
C=C(C)CO[SiH2]S(C)(=O)=O: 36
CS(=O)(=O)[SiH2]OCC1CC1: 68

C13H23N3O2S2 (±1.3 kJ/mol)

N[C@]1(S[C@]23NCCCO[C@@]24CCC[C@H]4CS3)CCON1: 0
N[C@]1(S[C@]23NCCCO[C@]24CCC[C@H]4CS3)CCON1: 7
N[C@]1(S[C@]23NCCCO[C@@]24CCC[C@@H]4CS3)CCON1: 116

C7H13N (±0.8 kJ/mol)

C=CCN/C=C/CC: 0
C=CCN/C=C\CC: 3

C14H22N2 (±1.1 kJ/mol)

CN(C)[C@H]1CCC[C@@H](Cc2ccccc2)N1: 0
CN(C)[C@H]1CCC[C@H](Cc2ccccc2)N1: 1

C18H26F2N2O (±1.4 kJ/mol)

CCc1ccnc(O[C@H]2[C@H](C)[C@H](C(F)F)CC[C@@H]3CCN[C@H]32)c1: 0
CCc1ccnc(O[C@H]2[C@H](C)[C@@H](C(F)F)CC[C@H]3CCN[C@@H]32)c1: 1
CCc1ccnc(O[C@H]2[C@H](C)[C@@H](C(F)F)CC[C@@H]3CCN[C@H]32)c1: 3
CCc1ccnc(O[C@H]2[C@H](C)[C@@H](C(F)F)CC[C@@H]3CCN[C@@H]32)c1: 3

C14H23NO (±1.1 kJ/mol)

CC(C)(C)CC(=O)[C@H]1CCCC[C@H](C#N)C1: 0
CC(C)(C)CC(=O)[C@H]1CCCC[C@@H](C#N)C1: 6

C15H26ClNO (±3 kJ/mol)

CC(C)[C@H]1CC[C@@H]1C(=O)[C@]1(N(C)C)CCC[C@H]1Cl: 0
O/N=C\[C@H]1CCCCC[C@H]2CCC[C@H](Cl)CC[C@@H]21: 79